Acidities (computed, isolated molecules, 298.15 K, ±0.018 eV)

**C=C(C)C(N)=O**

ion formed: atom | deprotonation enthalpy (eV)
C=C(C)C([NH-])=O: N | 15.516

**C=C(C)CC#N**

C=C(C)[CH-]C#N: C | 15.493

**C=C(C)CC(C)=O**

C=C(C)[CH-]C(C)=O: C | 15.398
C=C(C)CC([CH2-])=O: C | 15.830

**C=C(C)N**

C=C(C)[NH-]: N | 16.273